A relaxed molecule, computed positions (Å). Atoms in the order of the SMILES, hydrogens last

atom x y z
N1 -0.975 0.508 -0.043
C2 0.098 -0.151 -0.209
C3 0.800 -1.041 0.780
C4 -0.102 -1.629 1.855
N5 -0.670 -0.579 2.702
O6 0.786 -0.097 -1.363
C7 0.171 0.561 -2.479
C8 0.313 2.082 -2.462
O9 0.903 2.665 -3.331
O10 -0.289 2.711 -1.456
H11 -1.322 0.363 0.904
H12 1.284 -1.843 0.226
H13 1.602 -0.457 1.241
H14 0.476 -2.370 2.413
H15 -0.930 -2.157 1.380
H16 -1.294 -0.980 3.388
H17 0.064 -0.106 3.214
H18 0.698 0.194 -3.352
H19 -0.884 0.291 -2.519
H20 -0.732 2.037 -0.888

Bonds of each atom but hydrogen, with their lengths:
N1: C2 1.270, H11 1.019
C2: N1 1.270, C3 1.504, O6 1.345
C3: C2 1.504, C4 1.522, H12 1.088, H13 1.094
C4: C3 1.522, N5 1.464, H14 1.093, H15 1.091
N5: C4 1.464, H16 1.010, H17 1.012
O6: C2 1.345, C7 1.434
C7: O6 1.434, C8 1.528, H18 1.084, H19 1.090
C8: C7 1.528, O9 1.201, O10 1.330
O9: C8 1.201
O10: C8 1.330, H20 0.986

Double bonds: N1=C2, C8=O9

SMILES: N=C(CCN)OCC(=O)O